Reaction enthalpies from bond strengths, calculated (isolated molecules, 298.15 K, bond dissociation enthalpies in kcal/mol, from a machine-learned potential, ±0.5 kcal/mol)

C=C(O)CCC + ammonia (N) -> hydroxylamine (NO) + C=CCCC: ΔH 45.5 kcal/mol
  broken: O-C in C=C(O)CCC 109.5, N-H in ammonia (N) 107.2
  formed: O-N in hydroxylamine (NO) 63.6, C-H in C=CCCC 107.6

C=CCC=NCC=O + water (O) -> C=CCC=NCC(=O)O + hydrogen ([H][H]): ΔH -5.5 kcal/mol
  broken: C-H in C=CCC=NCC=O 89.8, O-H in water (O) 118.6
  formed: C-O in C=CCC=NCC(=O)O 109.8, H-H in hydrogen ([H][H]) 104.1